Binding of pairs of molecules (computed, isolated molecules, best geometry found, against the relaxed molecules far apart, ±0.4 kJ/mol)

| pair | energy gained on contact (kJ/mol) | closest contact |
| --- | --- | --- |
| CS(C)=O (dimethyl sulfoxide) with NC(N)=O (urea) | 53 | O···H 1.85 Å |